## Geometry, computed (isolated molecules, Å, at the energy minimum)

18
C7H8N2O
H 1.0997 0.2092 -0.6757
H 0.6835 1.5335 -2.4944
H -1.6596 -0.7618 0.8893
O -1.5376 1.8090 -0.1069
C -0.5614 1.4199 -0.7201
H -0.6253 2.7325 -2.3816
H 0.8382 -3.7953 -0.7075
C -0.1141 -2.1383 0.5106
C 1.5004 -0.0309 1.8798
N 2.5190 -0.2466 2.3812
H -0.8207 -1.3478 2.3256
C 0.3981 -3.0089 -0.1459
N 0.4189 0.6864 -0.1109
C 0.2025 0.2133 1.2370
C -0.6855 -1.0433 1.2878
H -0.3094 1.0108 1.7742
H -1.0023 1.0556 -2.7602
C -0.3443 1.7028 -2.1824

Structure: C#CC[C@@H](C#N)NC(C)=O

25
C8H14N2O
C -0.4359 1.6604 0.5532
C -0.7192 3.0345 0.0245
C 0.2479 0.7234 -0.1177
H 1.3608 -4.0854 1.6342
H -0.8514 1.4257 1.5278
O -2.9480 3.6444 0.6150
C 0.4809 -0.6113 0.3954
H 0.6662 0.9383 -1.0945
N 1.1301 -1.4501 -0.3370
H -2.3876 3.3160 -2.3377
H -0.4347 3.7951 0.7507
H -3.8052 2.6035 -1.5361
H 0.0752 -0.8569 1.3740
H -0.1693 3.1916 -0.9041
H 2.4457 -4.3975 -0.4085
H 1.7153 -2.4136 2.1281
N 1.2954 -2.7348 0.0778
H 0.0510 -2.9138 1.7550
C -2.7210 2.6492 -1.5412
H 2.5271 -3.0438 -1.5532
C -2.2144 3.1707 -0.2230
H 3.4026 -2.9525 -0.0133
H -2.2980 1.6654 -1.7433
C 2.4911 -3.3148 -0.5030
C 1.0952 -3.0439 1.4768

Structure: CC(=O)C/C=C/C=N/N(C)C

25
C8H14N2O
H 2.6579 -0.2112 -0.8900
C -0.3840 0.8531 -1.7372
H 0.2393 -1.1757 1.2878
H -0.3121 0.7106 -2.8219
C -0.6283 -0.6120 1.6287
H 1.1873 2.3109 2.1609
H -2.8005 -0.6829 1.2510
C -0.5989 -1.9703 -1.0804
H 1.8398 0.7948 1.4863
H 2.1196 0.3772 -2.4732
H 1.2138 0.8149 3.1287
H -0.1716 1.8914 -1.4948
C 1.0768 1.2313 2.1299
N 0.4872 -1.3460 -1.3606
H -1.3908 0.6345 -1.4017
C -1.8158 -1.5212 -0.3804
N 0.5928 0.0184 -1.0399
C -0.2860 0.8686 1.6019
C -1.8405 -0.9410 0.8240
H -0.7906 -0.8739 2.6796
H -2.7556 -1.7666 -0.8622
H -0.5941 -3.0049 -1.4102
H 2.0891 1.4609 -1.0609
C 1.9434 0.4344 -1.3933
O -1.0784 1.7047 1.2278

Structure: CC(=O)C/C=C\C=N/N(C)C

24
C7H12N2O3
H 4.6806 0.8867 0.6789
C 4.5508 0.1785 1.4942
N -2.2225 0.3550 -0.7668
O 3.7484 -2.0563 1.0897
C -1.2200 1.3219 -0.4207
H 5.4956 -0.2959 1.7322
H -4.8568 -0.1967 -2.3738
H 1.1519 -1.9110 1.2310
O 2.3727 -0.3135 0.7618
C -3.4879 0.7400 -1.0552
O -3.8183 1.9146 -1.0583
H -1.5681 1.9651 0.3918
H -5.2846 -0.3216 -0.6742
H 1.7230 -1.8640 -0.4387
H -4.0030 -1.3571 -1.3367
C 0.0508 0.6511 -0.0110
H -1.9540 -0.6130 -0.7219
H 4.1815 0.7285 2.3573
C -4.4566 -0.3696 -1.3775
H -1.0136 1.9918 -1.2605
N 0.1451 -0.6126 -0.0072
C 1.3576 -1.2558 0.3864
H 0.8732 1.3036 0.2753
C 3.5541 -0.8696 1.1037

Structure: CC(=O)NC/C=N/COC(C)=O

20
C7H12O
C -2.2676 -2.6352 0.5990
H 2.6718 2.7514 0.4470
H -0.0812 1.4884 0.9101
H -2.7148 -1.6548 0.6199
C -0.6978 -0.6841 -0.6428
C 1.9405 2.2211 1.0567
H 0.2078 2.9722 0.0321
H 1.6216 1.6942 -1.6528
H 1.7645 2.8078 1.9568
C 0.6442 2.0014 0.2804
H 2.3787 1.2682 1.3498
C 0.8899 1.2453 -0.9882
H -0.8590 -0.3099 0.3692
O -0.2515 -2.0352 -0.5837
H -1.6565 -0.6549 -1.1715
H -0.6669 -3.8941 0.0344
C -1.0856 -2.8981 0.0377
H 0.6332 -0.3311 -2.3303
C 0.3347 0.0966 -1.3808
H -2.8057 -3.4492 1.0568

Structure: C=COC/C=C\CC

43
C12H23ClF3N2OP
Cl 2.8168 0.7697 -0.5426
C 0.8489 1.3046 1.2902
H 4.1877 0.7871 1.9322
N -1.5222 0.1681 -1.3206
C 0.7629 -2.9653 1.7673
C 2.1901 0.5872 1.1501
H 1.9813 -0.8999 2.6171
H 0.2577 -2.7018 -0.8345
H 2.0088 -2.6517 -0.6093
P -1.2942 -0.3533 -2.9419
H 2.9062 1.2168 3.0791
H -3.1508 -1.1563 -4.2564
H 1.1424 -1.2206 -1.1747
C -3.0079 -0.9376 -3.1986
C -1.4068 1.2165 -3.8979
H -0.5089 1.8125 -3.7328
O -1.6157 1.1191 1.3082
H -3.1725 -1.8518 -2.6318
H -1.4585 0.9889 -4.9634
C 0.8865 -1.6749 0.9539
H 1.6671 -3.5674 1.6656
F -1.6232 3.0475 0.1668
C 3.2198 1.2737 2.0359
C 2.0739 -0.8872 1.5246
H 0.6096 -2.7548 2.8270
C 1.0886 -2.0734 -0.5085
H -2.2848 1.8019 -3.6171
H -0.0788 -3.5611 1.4125
H 0.9305 2.3133 0.8823
C -0.4048 -0.8737 1.1679
F -1.1721 3.0886 2.2653
H -0.6260 -0.8409 2.2367
H 0.6573 1.4017 2.3599
H 3.3276 2.3203 1.7567
H -1.2420 -1.3626 0.6711
C -1.8714 2.4190 1.3359
H -2.3344 0.7597 -1.1615
C -0.3457 0.5696 0.6977
H -3.7448 -0.1901 -2.8969
F -3.1580 2.5962 1.6110
H 3.0114 -1.3912 1.2812
N -0.3642 0.6986 -0.7134
H -0.1877 1.6549 -0.9945

Structure: CP(C)NN[C@@]1(OC(F)(F)F)CC(C)(C)C[C@@](C)(Cl)C1